Calculated tautomeric equilibria (isolated molecules, 298.15 K, ±0.5 kcal/mol)

tautomer A                  tautomer B                  ΔH (A to B) (kcal/mol)  ΔG (A to B) (kcal/mol)  B at equilibrium (%)
CP(C)CC(=O)N=CS(C)=O        CP(C)C=C(O)N=CS(C)=O        10.8                    10.1                    <1
CS(=O)(=O)C=NC(=O)CC#N      CS(=O)(=O)C=NC(O)=CC#N      6.4                     5.8                     <1
CS(=O)(=O)C=NC(=O)CC(F)F    CS(=O)(=O)C=NC(O)=CC(F)F    11.5                    11.4                    <1
CS(=O)(=O)C=NC(=O)CC(N)=O   CS(=O)(=O)C=NC(O)=CC(=N)O   13.8                    14.2                    <1
CS(=O)(=O)C=NC(=O)CC(N)=O   CS(=O)(=O)C=NC(=O)CC(=N)O   14.2                    13.3                    <1
CS(=O)(=O)C=NC(=O)CC(N)=O   CS(=O)(=O)C=NC(O)=CC(N)=O   0.2                     0.1                     47
CS(=O)(=O)C=NC(=O)CC(N)=O   CS(=O)(=O)C=NC(=O)C=C(N)O   3.3                     3.0                     <1
CS(=O)(=O)C=NC(=O)CCC(=O)O  CS(=O)(=O)C=NC(O)=CC=C(O)O  31.8                    32.2                    <1
CS(=O)(=O)C=NC(=O)CCC(=O)O  CS(=O)(=O)C=NC(=O)CC=C(O)O  24.0                    24.4                    <1
CS(=O)(=O)C=NC(=O)CCC(=O)O  CS(=O)(=O)C=NC(O)=CCC(=O)O  10.3                    11.0                    <1
CS(=O)(=O)CC(=O)N=CC1CC1    CS(=O)(=O)C=C(O)N=CC1CC1    7.4                     7.9                     <1
CS(=O)(=O)CC(=O)N=CF        CS(=O)(=O)C=C(O)N=CF        7.6                     8.0                     <1
CS(=O)CC(=O)N=CC(F)(F)F     CS(=O)C=C(O)N=CC(F)(F)F     5.4                     5.7                     <1